Electron affinities of radicals, computed (gas phase, 298.15 K, machine-learned potential, ±0.018 eV)

| radical | anion | electron affinity (eV) |
| --- | --- | --- |
| CP[NH] | CP[NH-] | 1.351 |
| [CH2]C(=O)NPC | [CH2-]C(=O)NPC | 1.826 |
| CP[N]C(C)=O | CP[N-]C(C)=O | 2.483 |